**Bonds broken and formed, calculated (gas phase, 298.15 K, bond dissociation enthalpies in kJ/mol, machine-learned potential, ±2 kJ/mol)**

N#Cc1ccc(CC(F)F)cc1 + Br → FC(F)Br + Cc1ccc(C#N)cc1: ΔH 42.9 kJ/mol
  broken: C-C in N#Cc1ccc(CC(F)F)cc1 344.1, Br-H in Br 364.7
  formed: C-Br in FC(F)Br 292.7, C-H in Cc1ccc(C#N)cc1 373.2